# Geometry and vibrations (computed, gas phase, Å, at the energy minimum)

## C(/COC1(Cc2conn2)CCCC1)=N\[C@@H]1CC[C@@H]2COS[C@@H]2S1, C16H23N3O3S2

47
C(/COC1(Cc2conn2)CCCC1)=N\[C@@H]1CC[C@@H]2COS[C@@H]2S1 C16H23N3O3S2
C -1.658 -4.037 1.581
H 0.552 -2.146 2.125
O -1.044 -0.470 0.743
C -1.014 -1.891 0.660
H -3.091 -2.441 1.064
C -1.178 -2.175 -0.839
H -1.908 -4.474 2.546
H 0.253 2.882 -0.553
H -0.260 -1.858 -1.336
H 0.109 -4.599 0.425
C 1.380 2.421 -2.897
H 1.104 -2.412 0.474
H 0.424 -4.506 2.141
H -1.290 -3.248 -0.997
H 0.650 4.468 -1.190
C -0.126 -4.037 1.327
C -0.643 0.149 1.952
C 1.073 3.585 -0.708
C 2.090 2.975 -1.668
H 2.515 3.062 2.386
H 3.795 1.653 -1.632
C -2.327 -1.469 -1.460
H 1.470 0.186 1.287
C 2.030 2.743 1.461
C 1.661 3.973 0.639
O 0.695 1.245 -2.458
S 3.361 1.803 0.629
H -1.669 0.528 -2.196
H -2.168 -4.632 0.825
H 0.924 4.537 1.210
S 1.813 0.327 -1.605
H -2.106 -2.114 2.489
H -0.566 -0.566 2.774
C 0.672 0.814 1.686
H 2.548 4.596 0.509
N -3.599 -1.997 -1.529
H 2.090 2.159 -3.688
C -2.100 -2.570 1.497
O -3.654 -0.022 -2.429
H -1.383 0.903 2.217
H 2.826 3.728 -1.957
C 2.848 1.758 -1.105
N 0.802 2.065 1.830
H 0.620 3.098 -3.283
N -4.390 -1.191 -2.081
C -2.402 -0.242 -2.028
C 0.269 -2.564 1.158

Frequencies (harmonic, cm-1): 17, 19, 34, 41, 53, 62, 64, 82, 106, 109, 129, 151, 181, 209, 238, 245, 250, 272, 283, 314, 337, 347, 352, 362, 389, 408, 444, 464, 534, 557, 564, 573, 593, 634, 639, 647, 651, 665, 694, 718, 732, 740, 779, 815, 818, 822, 824, 872, 883, 897, 898, 910, 944, 945, 956, 978, 981, 983, 1002, 1028, 1036, 1043, 1051, 1052, 1059, 1076, 1081, 1106, 1131, 1139, 1149, 1154, 1159, 1172, 1208, 1214, 1224, 1230, 1251, 1252, 1266, 1275, 1279, 1282, 1293, 1298, 1311, 1314, 1315, 1340, 1344, 1347, 1355, 1358, 1366, 1371, 1379, 1387, 1401, 1407, 1431, 1472, 1480, 1489, 1497, 1497, 1500, 1505, 1509, 1529, 1635, 1737, 3024, 3041, 3042, 3045, 3046, 3053, 3055, 3061, 3061, 3062, 3071, 3072, 3080, 3091, 3094, 3102, 3103, 3110, 3113, 3115, 3115, 3124, 3271
Zero-point energy: 10.535 eV
Entropy at 298.15 K (vibrations below 60 cm^-1 counted as 60): 661.8 J/(mol K)
Rotational constants (GHz): 0.313, 0.149, 0.124

## C(COc1nnsn1)CO[C@@H]1CS[C@@H]2CCC[C@H]2C1, C12H19N3O2S2

38
C(COc1nnsn1)CO[C@@H]1CS[C@@H]2CCC[C@H]2C1 C12H19N3O2S2
H 2.106 -2.341 0.713
N 1.045 2.894 2.216
H -3.505 0.263 1.611
C 2.439 -2.227 -0.320
H 0.635 -0.343 0.048
H -2.339 -2.559 -1.758
C 3.298 -0.947 -0.474
C 2.374 0.114 -1.120
H 2.461 1.091 -0.645
C 0.970 -0.471 -0.985
C -2.289 0.889 -0.041
C -1.362 -2.110 -1.929
H 1.490 -2.120 -2.253
C -1.495 0.330 2.271
H 3.662 -0.611 0.495
H -3.144 1.230 -0.635
H -1.070 -2.302 -2.963
H -1.288 -0.697 1.988
H -1.713 0.395 3.335
N 1.089 4.027 2.829
H 2.971 -3.134 -0.599
H -1.455 1.572 -0.225
H 2.618 0.238 -2.178
H 0.208 -0.100 -2.957
O -1.943 -0.434 -0.385
S -0.261 4.198 3.776
C -1.444 -0.607 -1.700
C -0.099 2.204 2.553
H -0.188 1.158 -1.807
C 1.226 -1.957 -1.201
N -0.935 2.772 3.394
H -2.170 -0.198 -2.416
S -0.214 -2.967 -0.819
C -0.091 0.077 -1.919
H -2.876 1.903 1.756
C -2.629 0.890 1.436
H 4.171 -1.134 -1.096
O -0.252 1.016 2.003

Frequencies (harmonic, cm-1): 8, 17, 32, 50, 56, 68, 85, 119, 152, 186, 216, 232, 276, 293, 296, 322, 332, 369, 410, 425, 484, 502, 518, 546, 579, 608, 610, 665, 682, 740, 759, 766, 785, 801, 838, 856, 872, 883, 893, 900, 917, 927, 968, 976, 985, 1008, 1026, 1043, 1047, 1077, 1098, 1103, 1109, 1140, 1146, 1158, 1177, 1183, 1216, 1225, 1246, 1251, 1264, 1272, 1283, 1291, 1298, 1321, 1325, 1327, 1338, 1344, 1359, 1366, 1378, 1383, 1392, 1415, 1417, 1439, 1457, 1480, 1489, 1492, 1495, 1500, 1520, 1526, 1570, 2965, 2994, 2998, 3021, 3032, 3045, 3048, 3050, 3057, 3060, 3068, 3079, 3086, 3094, 3106, 3108, 3117, 3121, 3161
Zero-point energy: 8.568 eV
Entropy at 298.15 K (vibrations below 60 cm^-1 counted as 60): 577.7 J/(mol K)
Rotational constants (GHz): 0.539, 0.184, 0.155